## Effects of one substituent, calculated (gas phase, 298.15 K, from a machine-learned potential, ±2 kJ/mol)

### Bond dissociation enthalpy

| substituent | molecule | product | bond dissociation enthalpy (kJ/mol) |
| --- | --- | --- | --- |
| acetoxy | CC(=O)OCC(C)CN(C)C | [CH2]OC(C)=O + C[CH]CN(C)C | 372.0 |
| hydroxy | CC(CO)CN(C)C | C[CH]CN(C)C + [CH2]O | 370.2 |
| trifluoromethyl | CC(CN(C)C)CC(F)(F)F | C[CH]CN(C)C + [CH2]C(F)(F)F | 382.7 |
| carbamoyl | CC(CC(N)=O)CN(C)C | C[CH]CN(C)C + [CH2]C(N)=O | 365.6 |
| methylsulfonyl | CC(CN(C)C)CS(C)(=O)=O | C[CH]CN(C)C + [CH2]S(C)(=O)=O | 387.1 |
| amino | CC(CN)CN(C)C | C[CH]CN(C)C + [CH2]N | 339.8 |
| bromo | CC(CBr)CN(C)C | C[CH]CN(C)C + [CH2]Br | 373.5 |
| isopropyl | CC(C)CC(C)CN(C)C | [CH2]C(C)C + C[CH]CN(C)C | 364.1 |
| methylthio | CSCC(C)CN(C)C | [CH2]SC + C[CH]CN(C)C | 337.2 |
| tert-butyl | CC(CN(C)C)CC(C)(C)C | C[CH]CN(C)C + [CH2]C(C)(C)C | 359.2 |
| methyl | CCC(C)CN(C)C | [CH2]C + C[CH]CN(C)C | 362.1 |
| vinyl | C=CCC(C)CN(C)C | [CH2]C=C + C[CH]CN(C)C | 307.2 |
| phenyl | CC(Cc1ccccc1)CN(C)C | C[CH]CN(C)C + [CH2]c1ccccc1 | 321.6 |
| chloro | CC(CCl)CN(C)C | C[CH]CN(C)C + [CH2]Cl | 367.8 |
| ethyl | CCCC(C)CN(C)C | [CH2]CC + C[CH]CN(C)C | 363.6 |
| methoxy | COCC(C)CN(C)C | [CH2]OC + C[CH]CN(C)C | 356.3 |
| acetyl | CC(=O)CC(C)CN(C)C | [CH2]C(C)=O + C[CH]CN(C)C | 353.1 |
| formyl | CC(CC=O)CN(C)C | C[CH]CN(C)C + [CH2]C=O | 343.2 |
| fluoro | CC(CF)CN(C)C | C[CH]CN(C)C + [CH2]F | 379.4 |
| aminomethyl | CC(CCN)CN(C)C | C[CH]CN(C)C + [CH2]CN | 366.8 |
| methoxycarbonyl | COC(=O)CC(C)CN(C)C | [CH2]C(=O)OC + C[CH]CN(C)C | 360.2 |
| hydroxymethyl | CC(CCO)CN(C)C | C[CH]CN(C)C + [CH2]CO | 381.3 |
| cyano | CC(CC#N)CN(C)C | C[CH]CN(C)C + [CH2]C#N | 349.4 |
| mercapto | CC(CS)CN(C)C | C[CH]CN(C)C + [CH2]S | 347.8 |
| ethynyl | C#CCC(C)CN(C)C | C#C[CH2] + C[CH]CN(C)C | 326.1 |
| benzyl | CC(CCc1ccccc1)CN(C)C | C[CH]CN(C)C + [CH2]Cc1ccccc1 | 368.7 |
| carboxy | CC(CC(=O)O)CN(C)C | C[CH]CN(C)C + [CH2]C(=O)O | 358.9 |
| H | CC(C)CN(C)C | [CH3] + C[CH]CN(C)C | 368.7 |
| acetamido | CC(=O)NCC(C)CN(C)C | [CH2]NC(C)=O + C[CH]CN(C)C | 352.8 |
| nitro | CC(CN(C)C)C[N+](=O)[O-] | C[CH]CN(C)C + [CH2][N+](=O)[O-] | 379.3 |
| dimethylamino | CC(CN(C)C)CN(C)C | C[CH]CN(C)C + [CH2]N(C)C | 331.6 |
| cyclopropyl | CC(CC1CC1)CN(C)C | C[CH]CN(C)C + [CH2]C1CC1 | 355.0 |

| substituent | molecule | product | bond dissociation enthalpy (kJ/mol) |
| --- | --- | --- | --- |
| cyanomethyl | C#CCC(O)(C#N)CCC#N | C#CCC([O])(C#N)CCC#N + [H] | 463.5 |
| hydroxy | C#CCC(O)(C#N)CO | C#CCC([O])(C#N)CO + [H] | 465.3 |
| H | C#CCC(C)(O)C#N | C#CCC(C)([O])C#N + [H] | 458.8 |
| acetoxy | C#CCC(O)(C#N)COC(C)=O | C#CCC([O])(C#N)COC(C)=O + [H] | 466.3 |
| cyclobutyl | C#CCC(O)(C#N)CC1CCC1 | C#CCC([O])(C#N)CC1CCC1 + [H] | 454.2 |
| fluoromethyl | C#CCC(O)(C#N)CCF | C#CCC([O])(C#N)CCF + [H] | 464.8 |
| formyl | C#CCC(O)(C#N)CC=O | C#CCC([O])(C#N)CC=O + [H] | 467.8 |

### Proton affinity

| substituent | molecule | product | proton affinity (kJ/mol) |
| --- | --- | --- | --- |
| tert-butyl | CC(=O)NN1CCN(C(C)(C)C)CC1 | CC(=O)NN1CC[NH+](C(C)(C)C)CC1 | 1009.1 |
| methylthio | CSN1CCN(NC(C)=O)CC1 | CS[NH+]1CCN(NC(C)=O)CC1 | 952.7 |
| acetamido | CC(=O)NN1CCN(NC(C)=O)CC1 | CC(=O)NN1CC[NH+](NC(C)=O)CC1 | 954.6 |
| bromo | CC(=O)NN1CCN(Br)CC1 | CC(=O)NN1CC[NH+](Br)CC1 | 906.7 |
| chloro | CC(=O)NN1CCN(Cl)CC1 | CC(=O)NN1CC[NH+](Cl)CC1 | 923.8 |
| acetoxy | CC(=O)NN1CCN(OC(C)=O)CC1 | CC(=O)NN1CC[NH+](OC(C)=O)CC1 | 944.0 |
| mercapto | CC(=O)NN1CCN(S)CC1 | CC(=O)NN1CC[NH+](S)CC1 | 931.0 |
| benzyl | CC(=O)NN1CCN(Cc2ccccc2)CC1 | CC(=O)NN1CC[NH+](Cc2ccccc2)CC1 | 977.9 |
| H | CC(=O)NN1CCNCC1 | CC(=O)NN1CC[NH2+]CC1 | 971.8 |
| nitro | CC(=O)NN1CCN([N+](=O)[O-])CC1 | CC(=O)NN1CC[NH+]([N+](=O)[O-])CC1 | 864.1 |
| aminomethyl | CC(=O)NN1CCN(CN)CC1 | CC(=O)NN1CC[NH+](CN)CC1 | 979.3 |
| hydroxymethyl | CC(=O)NN1CCN(CO)CC1 | CC(=O)NN1CC[NH+](CO)CC1 | 952.1 |
| ethynyl | C#CN1CCN(NC(C)=O)CC1 | C#C[NH+]1CCN(NC(C)=O)CC1 | 889.2 |
| methyl | CC(=O)NN1CCN(C)CC1 | CC(=O)NN1CC[NH+](C)CC1 | 982.9 |
| hydroxy | CC(=O)NN1CCN(O)CC1 | CC(=O)NN1CC[NH+](O)CC1 | 914.9 |
| fluoro | CC(=O)NN1CCN(F)CC1 | CC(=O)NN1CC[NH+](F)CC1 | 911.4 |